Conformers (calculated, gas phase, atoms numbered as in the SMILES, hydrogens last, ±0.4 kJ/mol):

C=C[C@H](N/C=C\C(=C)C)OC

conformer: shape, ΔE (kJ/mol)
1: C1-C2-C3-N4 -19°; C2-C3-N4-C5 151°; C3-N4-C5-C6 161°; C5-C6-C7-C8 178°; C2-C3-O10-C11 -170°, 0.0
2: C1-C2-C3-N4 128°; C2-C3-N4-C5 -66°; C3-N4-C5-C6 -156°; C5-C6-C7-C8 -179°; C2-C3-O10-C11 -176°, 1.8
3: C1-C2-C3-N4 120°; C2-C3-N4-C5 95°; C3-N4-C5-C6 -152°; C5-C6-C7-C8 -178°; C2-C3-O10-C11 -171°, 3.9
4: C1-C2-C3-N4 142°; C2-C3-N4-C5 172°; C3-N4-C5-C6 161°; C5-C6-C7-C8 -39°; C2-C3-O10-C11 78°, 6.2
5: C1-C2-C3-N4 11°; C2-C3-N4-C5 172°; C3-N4-C5-C6 -155°; C5-C6-C7-C8 -34°; C2-C3-O10-C11 64°, 6.9

C=C[C@H](N/C=C/C(=C)C)OC(C)=O

1: C1-C2-C3-N4 120°; C2-C3-N4-C5 173°; C3-N4-C5-C6 -14°; C5-C6-C7-C8 -179°; C2-C3-O10-C11 -111°, 0.0
2: C1-C2-C3-N4 -132°; C2-C3-N4-C5 174°; C3-N4-C5-C6 -11°; C5-C6-C7-C8 180°; C2-C3-O10-C11 -101°, 2.3
3: C1-C2-C3-N4 -26°; C2-C3-N4-C5 171°; C3-N4-C5-C6 -7°; C5-C6-C7-C8 180°; C2-C3-O10-C11 69°, 3.7
4: C1-C2-C3-N4 -22°; C2-C3-N4-C5 -66°; C3-N4-C5-C6 -145°; C5-C6-C7-C8 34°; C2-C3-O10-C11 -168°, 8.6
5: C1-C2-C3-N4 -134°; C2-C3-N4-C5 -64°; C3-N4-C5-C6 -156°; C5-C6-C7-C8 180°; C2-C3-O10-C11 -88°, 11.2

C=C[C@H](N/C=C\C(=C)C)OC(C)=O

1: C1-C2-C3-N4 -22°; C2-C3-N4-C5 -66°; C3-N4-C5-C6 -150°; C5-C6-C7-C8 -177°; C2-C3-O10-C11 -168°, 0.0
2: C1-C2-C3-N4 -14°; C2-C3-N4-C5 169°; C3-N4-C5-C6 152°; C5-C6-C7-C8 38°; C2-C3-O10-C11 -84°, 2.8
3: C1-C2-C3-N4 124°; C2-C3-N4-C5 168°; C3-N4-C5-C6 155°; C5-C6-C7-C8 178°; C2-C3-O10-C11 -140°, 4.4
4: C1-C2-C3-N4 -114°; C2-C3-N4-C5 -61°; C3-N4-C5-C6 -155°; C5-C6-C7-C8 -35°; C2-C3-O10-C11 -164°, 5.6
5: C1-C2-C3-N4 -124°; C2-C3-N4-C5 167°; C3-N4-C5-C6 157°; C5-C6-C7-C8 -45°; C2-C3-O10-C11 -144°, 8.6

C=C[C@H](N/C=C\C(=C)C)SC

1: C1-C2-C3-N4 4°; C2-C3-N4-C5 76°; C3-N4-C5-C6 -152°; C5-C6-C7-C8 -34°; C2-C3-S10-C11 -168°, 0.0
2: C1-C2-C3-N4 16°; C2-C3-N4-C5 173°; C3-N4-C5-C6 -152°; C5-C6-C7-C8 -34°; C2-C3-S10-C11 65°, 0.4
3: C1-C2-C3-N4 -119°; C2-C3-N4-C5 70°; C3-N4-C5-C6 -153°; C5-C6-C7-C8 -34°; C2-C3-S10-C11 -175°, 5.0
4: C1-C2-C3-N4 -131°; C2-C3-N4-C5 166°; C3-N4-C5-C6 -152°; C5-C6-C7-C8 -35°; C2-C3-S10-C11 -74°, 5.5
5: C1-C2-C3-N4 -3°; C2-C3-N4-C5 -63°; C3-N4-C5-C6 164°; C5-C6-C7-C8 180°; C2-C3-S10-C11 -173°, 8.9